**Geometry and vibrations (calculated, gas phase, Å, at the energy minimum)**

**N[C@@H](CCO)COc1ccccc1, C10H15NO2**

Harmonic vibrations (cm^-1): 32, 47, 64, 94, 137, 193, 226, 241, 252, 294, 328, 407, 419, 462, 487, 515, 541, 614, 622, 690, 703, 765, 819, 831, 866, 894, 900, 918, 961, 978, 998, 1004, 1014, 1040, 1050, 1089, 1103, 1112, 1138, 1168, 1171, 1191, 1194, 1246, 1267, 1281, 1314, 1331, 1339, 1359, 1389, 1399, 1422, 1432, 1472, 1486, 1492, 1512, 1521, 1536, 1638, 1653, 1660, 2985, 2994, 3020, 3038, 3053, 3075, 3089, 3185, 3192, 3205, 3213, 3222, 3478, 3569, 3677
Zero-point energy: 636 kJ/mol
Entropy at 298.15 K (vibrations below 60 cm^-1 counted as 60): 467.4 J/(mol K)
Rotational constants (GHz): 2.916, 0.283, 0.265

28
N[C@@H](CCO)COc1ccccc1 C10H15NO2
C -0.313 0.440 -0.115
H -1.265 -2.048 -0.084
H 0.003 1.329 -0.670
C 2.851 -1.306 0.255
H -3.656 0.200 -2.479
H 2.562 -2.241 -0.203
H 5.472 0.253 1.738
H 1.535 1.746 0.973
H -3.928 -1.286 -0.636
H -1.371 -0.396 -1.754
H -0.484 0.722 0.930
H -2.193 -1.183 0.930
C -1.583 -0.137 -0.713
H 4.848 -1.913 0.697
H -2.339 1.827 -1.121
C 1.909 -0.279 0.330
C 4.125 -1.112 0.759
O -4.612 -0.633 -0.840
C -3.943 0.450 -1.450
H -2.983 1.105 0.352
C 2.249 0.940 0.909
O 0.683 -0.564 -0.191
C 4.478 0.104 1.344
N -2.016 -1.371 -0.052
C -2.704 0.894 -0.685
C 3.537 1.120 1.413
H 3.796 2.068 1.861
H -4.658 1.269 -1.500

**N#Cc1ccc(CCCCc2ccccc2)cc1, C17H17N**

Harmonic vibrations (cm^-1): 5, 21, 25, 44, 58, 108, 140, 183, 198, 224, 253, 311, 343, 365, 407, 411, 417, 433, 494, 521, 548, 563, 586, 628, 656, 678, 710, 727, 752, 764, 803, 816, 852, 854, 860, 860, 906, 932, 974, 987, 989, 991, 1005, 1019, 1036, 1042, 1051, 1065, 1076, 1108, 1130, 1171, 1178, 1186, 1198, 1200, 1219, 1229, 1233, 1268, 1304, 1321, 1332, 1340, 1348, 1356, 1374, 1379, 1412, 1444, 1485, 1491, 1494, 1495, 1505, 1533, 1547, 1611, 1631, 1653, 1659, 2278, 3026, 3031, 3033, 3036, 3062, 3075, 3081, 3088, 3167, 3169, 3181, 3182, 3184, 3194, 3206, 3207, 3208
Zero-point energy: 771 kJ/mol
Entropy at 298.15 K (vibrations below 60 cm^-1 counted as 60): 533.8 J/(mol K)
Rotational constants (GHz): 0.596, 0.272, 0.212

35
N#Cc1ccc(CCCCc2ccccc2)cc1 C17H17N
C 0.018 2.487 -1.723
C 1.137 0.355 -3.099
H -0.876 -3.198 0.467
C -0.558 -1.039 2.865
H 3.341 0.250 -0.714
H -3.111 1.107 0.925
H -2.002 -0.794 -0.183
H -1.079 2.886 -3.527
C -1.176 0.032 3.498
H 2.883 -1.056 -1.792
H 1.231 1.860 -0.074
H 0.162 -1.635 3.411
C -0.136 -2.485 0.837
H -0.074 0.985 -4.755
C -0.357 2.246 -3.042
H 0.491 -3.018 1.554
H 1.451 -0.320 0.802
C -2.734 1.922 3.435
C -0.842 -1.355 1.538
H -0.411 3.318 -1.181
C 2.490 -0.330 -1.077
C 0.208 1.179 -3.730
C -2.097 0.808 2.795
C 0.716 -1.991 -0.335
N -3.246 2.824 3.952
H 1.571 -0.477 -3.639
H 1.133 -2.849 -0.867
C 1.842 -1.062 0.101
C -2.397 0.502 1.465
H -0.946 0.273 4.525
C 0.948 1.663 -1.100
C 1.519 0.584 -1.779
H 2.600 -1.633 0.642
C -1.771 -0.570 0.850
H 0.072 -1.468 -1.045

**N[C@@H]1CC[C@@H](c2ccc([N+](=O)[O-])cc2)C1, C11H14N2O2**

Harmonic vibrations (cm^-1): 34, 35, 53, 68, 159, 160, 189, 247, 279, 307, 350, 389, 393, 418, 459, 527, 529, 598, 641, 662, 710, 714, 769, 785, 830, 850, 864, 868, 873, 897, 930, 939, 975, 985, 996, 1013, 1034, 1038, 1072, 1089, 1119, 1134, 1157, 1185, 1198, 1221, 1234, 1248, 1299, 1317, 1325, 1337, 1343, 1350, 1377, 1385, 1388, 1398, 1450, 1485, 1493, 1508, 1534, 1582, 1648, 1653, 1658, 3002, 3041, 3049, 3072, 3080, 3093, 3100, 3124, 3176, 3186, 3233, 3233, 3500, 3585
Zero-point energy: 635 kJ/mol
Entropy at 298.15 K (vibrations below 60 cm^-1 counted as 60): 479.2 J/(mol K)
Rotational constants (GHz): 2.088, 0.248, 0.235

29
N[C@@H]1CC[C@@H](c2ccc([N+](=O)[O-])cc2)C1 C11H14N2O2
O -4.188 0.568 -3.471
C 0.885 0.219 0.417
H 0.843 -2.694 1.017
C -2.329 1.157 -2.245
C -1.141 -0.438 -0.933
N 2.606 -0.411 2.748
H -2.894 -0.900 -2.106
C -0.234 0.549 -0.532
C -2.191 -0.147 -1.789
H -1.023 -1.452 -0.572
H 2.582 -2.590 1.267
H 0.250 0.742 2.461
O -3.545 2.635 -3.530
C -1.453 2.162 -1.874
N -3.437 1.477 -3.150
C 0.369 -0.139 1.830
H 0.967 -1.719 3.201
C 1.387 -1.131 2.377
C 1.747 -1.002 -0.009
H 1.532 1.091 0.496
H 1.394 -1.440 -0.942
H -0.605 -0.628 1.759
H 3.320 -1.062 3.048
C 1.673 -1.999 1.156
H 2.773 -0.680 -0.168
C -0.406 1.845 -1.016
H 2.426 0.206 3.529
H 0.289 2.619 -0.718
H -1.596 3.162 -2.252